## Calculated heats of reaction (gas phase, 298.15 K, ±4 kJ/mol)

reaction: heat of reaction (kJ/mol); Gibbs energy of reaction (kJ/mol)
C#Cc1cccc(NCC(N)=O)c1 + O[N+](=O)[O-] (nitric acid) = C#Cc1cc(NCC(N)=O)cc([N+](=O)[O-])c1 + O (water): -123.6; -118.0
C#Cc1cccc(NCC)c1 + ClCl (chlorine) = C#Cc1cccc(NC(C)Cl)c1 + Cl (hydrogen chloride): -144.2; -139.8
C#Cc1cccc(NCCC)c1 + O[N+](=O)[O-] (nitric acid) = C#Cc1ccc([N+](=O)[O-])c(NCCC)c1 + O (water): -136.8; -130.2